Geometry and vibrations of O=C(O[C@@H]1CN[C@H]2CCCC[C@H]21)c1cccnn1, C13H17N3O2, calculated (isolated molecules, Å, at the energy minimum):

Frequencies (harmonic, cm-1): 21, 28, 40, 72, 114, 143, 164, 187, 225, 236, 302, 314, 336, 370, 378, 420, 435, 473, 491, 547, 610, 634, 656, 701, 741, 751, 770, 785, 820, 834, 855, 868, 873, 891, 917, 932, 958, 978, 996, 1010, 1022, 1031, 1050, 1062, 1065, 1077, 1090, 1100, 1104, 1114, 1160, 1166, 1176, 1178, 1212, 1226, 1231, 1253, 1289, 1303, 1316, 1334, 1347, 1351, 1364, 1367, 1378, 1390, 1397, 1402, 1416, 1421, 1474, 1476, 1484, 1495, 1498, 1503, 1511, 1601, 1624, 1763, 3006, 3016, 3023, 3026, 3038, 3064, 3068, 3078, 3079, 3082, 3087, 3098, 3121, 3194, 3211, 3226, 3520
Zero-point energy: 185.3 kcal/mol
Entropy at 298.15 K (vibrations below 60 cm^-1 counted as 60): 515.0 J/(mol K)
Rotational constants (GHz): 1.074, 0.200, 0.189

35
C13H17N3O2
C 1.512 1.389 0.461
H -2.124 -3.437 -0.719
H -2.442 -0.264 -2.723
N 4.874 0.283 1.396
H -0.185 -1.009 2.586
N 3.551 0.346 1.272
H -1.736 -0.185 2.748
H -3.792 -2.291 -2.208
C -3.064 -0.290 -1.823
O 0.952 2.274 -0.144
C -1.021 -0.145 -0.344
H -0.137 -2.078 -0.014
C -3.289 -1.741 -1.412
H -0.298 0.067 -1.134
H -3.018 0.488 0.174
C -2.368 0.479 -0.708
C -1.046 -0.631 2.035
N -1.693 -1.727 1.302
C 5.626 1.222 0.824
C -1.144 -1.652 -0.057
H -2.209 1.522 -0.984
C 3.007 1.344 0.580
C -1.964 -2.421 -1.080
H -1.373 -2.495 -1.996
H -0.873 1.413 1.180
H -3.961 -1.771 -0.548
H 6.690 1.101 0.972
C -0.537 0.394 0.998
H 5.768 3.022 -0.353
H -4.011 0.188 -2.076
H -2.689 -1.547 1.257
C 3.744 2.353 -0.041
H 3.232 3.130 -0.587
O 0.907 0.385 1.078
C 5.112 2.288 0.089